# Conformers, calculated (gas phase, atoms numbered as in the SMILES, hydrogens last, machine-learned potential, ±0.1 kcal/mol)

## C=C(C)C1=C[C@@H]1c1ccc(Cl)cc1

conformer,shape,ΔE (kcal/mol)
1,C1-C2-C4-C5 173°; C5-C6-C7-C8 151°,0.00
2,C1-C2-C4-C5 -16°; C5-C6-C7-C8 154°,1.96
3,C1-C2-C4-C5 -14°; C5-C6-C7-C8 152°,1.96
4,C1-C2-C4-C5 -7°; C5-C6-C7-C8 -33°,1.97

## C=C(C)C1=C[C@@H]1c1ccccc1

conformer,shape,ΔE (kcal/mol)
1,C1-C2-C4-C5 173°; C5-C6-C7-C8 149°,0.00
2,C1-C2-C4-C5 -10°; C5-C6-C7-C8 -34°,1.93

## C=C(C)C1=C[C@@H]1c1ccco1

conformer,shape,ΔE (kcal/mol)
1,C1-C2-C4-C5 176°; C5-C6-C7-C8 -21°,0.00
2,C1-C2-C4-C5 178°; C5-C6-C7-C8 -9°,0.05
3,C1-C2-C4-C5 -13°; C5-C6-C7-C8 -29°,1.77

## C=C(C)[C@@H]1C=C1C(C)C

conformer,shape,ΔE (kcal/mol)
1,C1-C2-C4-C5 -154°; C5-C6-C7-C8 -7°,0.00
2,C1-C2-C4-C5 -155°; C5-C6-C7-C8 114°,0.21
3,C1-C2-C4-C5 9°; C5-C6-C7-C8 4°,0.97
4,C1-C2-C4-C5 18°; C5-C6-C7-C8 128°,1.08

## C=C(C)[C@@H]1C=C1CC(C)=O

conformer,shape,ΔE (kcal/mol)
1,C1-C2-C4-C5 19°; C5-C6-C7-C8 130°; C6-C7-C8-C9 45°,0.00
2,C1-C2-C4-C5 17°; C5-C6-C7-C8 4°; C6-C7-C8-C9 -48°,0.12
3,C1-C2-C4-C5 20°; C5-C6-C7-C8 130°; C6-C7-C8-C9 -39°,0.40
4,C1-C2-C4-C5 6°; C5-C6-C7-C8 125°; C6-C7-C8-C9 -78°,0.65
5,C1-C2-C4-C5 89°; C5-C6-C7-C8 -91°; C6-C7-C8-C9 53°,1.63

## C=C(C)[C@@H]1C=C1CN

conformer,shape,ΔE (kcal/mol)
1,C1-C2-C4-C5 15°; C5-C6-C7-N8 2°; C6-C7-N8-H18 59°,0.00
2,C1-C2-C4-C5 17°; C5-C6-C7-N8 131°; C6-C7-N8-H18 -58°,0.48
3,C1-C2-C4-C5 19°; C5-C6-C7-N8 1°; C6-C7-N8-H18 -60°,1.00
4,C1-C2-C4-C5 25°; C5-C6-C7-N8 2°; C6-C7-N8-H18 61°,1.12

19
C=C(C)[C@@H]1C=C1CN conformer 1, 0.00 kcal/mol
C -1.793 0.859 0.634
C -0.960 1.119 -0.377
C -0.786 2.499 -0.938
C -0.125 0.060 -1.021
C -0.411 -1.402 -0.801
C 0.621 -0.941 -0.170
C 1.722 -1.093 0.808
N 1.824 -2.399 1.444
H -1.906 -0.145 1.022
H -2.377 1.643 1.094
H -1.405 3.224 -0.415
H -1.051 2.517 -1.997
H 0.256 2.813 -0.867
H 0.324 0.365 -1.964
H -1.109 -2.192 -1.005
H 2.668 -0.868 0.313
H 1.599 -0.332 1.581
H 1.949 -3.114 0.739
H 0.958 -2.615 1.920

19
C=C(C)[C@@H]1C=C1CN conformer 2, 0.48 kcal/mol
C 1.276 1.699 -0.607
C 0.407 0.813 -1.102
C 0.564 0.218 -2.469
C -0.780 0.340 -0.328
C -1.271 1.093 0.880
C -0.646 -0.010 1.137
C -0.041 -1.018 2.040
N -0.442 -2.396 1.767
H 1.145 2.121 0.381
H 2.133 2.023 -1.180
H 0.647 -0.869 -2.409
H -0.312 0.434 -3.083
H 1.445 0.605 -2.974
H -1.507 -0.209 -0.923
H -1.731 2.008 1.205
H -0.288 -0.779 3.073
H 1.044 -0.957 1.947
H -1.449 -2.477 1.830
H -0.195 -2.640 0.817

19
C=C(C)[C@@H]1C=C1CN conformer 3, 1.00 kcal/mol
C -0.378 -1.812 0.785
C -1.187 -0.888 0.257
C -2.606 -0.717 0.709
C -0.736 0.051 -0.815
C 0.483 -0.248 -1.649
C 0.636 0.671 -0.753
C 1.480 1.587 0.036
N 2.881 1.456 -0.348
H -0.720 -2.474 1.567
H 0.642 -1.925 0.441
H -2.859 -1.416 1.504
H -2.775 0.299 1.071
H -3.294 -0.875 -0.123
H -1.541 0.632 -1.261
H 0.887 -0.902 -2.398
H 1.279 1.388 1.096
H 1.160 2.613 -0.157
H 3.190 0.506 -0.189
H 3.458 2.055 0.227

19
C=C(C)[C@@H]1C=C1CN conformer 4, 1.12 kcal/mol
C 0.502 1.350 -1.468
C 0.978 1.174 -0.232
C 1.617 2.285 0.546
C 0.900 -0.141 0.475
C 0.821 -1.432 -0.300
C -0.282 -1.046 0.251
C -1.733 -1.168 0.480
N -2.278 -2.312 -0.244
H 0.044 0.536 -2.013
H 0.562 2.312 -1.957
H 1.072 2.467 1.474
H 2.638 2.018 0.826
H 1.646 3.209 -0.027
H 1.383 -0.149 1.451
H 1.363 -2.090 -0.953
H -2.210 -0.259 0.109
H -1.907 -1.194 1.562
H -1.847 -3.165 0.086
H -3.270 -2.395 -0.067